# Computed bond strengths (isolated molecules, 298.15 K, ±0.5 kcal/mol)

## CSCOC(=O)CCN

bond: radicals formed; bond dissociation enthalpy (kcal/mol)
N-H: CSCOC(=O)CC[NH] + hydrogen atom, [H]; 101.0
C-O: CSC[O] + NCC[C]=O; 97.2
C-H: CSCOC(=O)[CH]CN + hydrogen atom, [H]; 95.5
C-H: [CH2]SCOC(=O)CCN + hydrogen atom, [H]; 95.2
C-C: CSCO[C]=O + [CH2]CN; 94.6
C-H: CS[CH]OC(=O)CCN + hydrogen atom, [H]; 94.0
C-H: CSCOC(=O)C[CH]N + hydrogen atom, [H]; 92.2
C-N: [CH2]CC(=O)OCSC + amino radical, [NH2]; 86.5
C-O: [CH2]SC + NCCC([O])=O; 81.1
C-C: [CH2]C(=O)OCSC + [CH2]N; 79.8
C-S: methyl radical, [CH3] + NCCC(=O)OC[S]; 73.0
C-S: C[S] + [CH2]OC(=O)CCN; 71.5

## CSCOC(=O)CCO

O-H: CSCOC(=O)CC[O] + hydrogen atom, [H]; 107.3
C-O: CSC[O] + O=[C]CCO; 97.7
C-H: CSCOC(=O)[CH]CO + hydrogen atom, [H]; 96.3
C-O: [CH2]CC(=O)OCSC + hydroxyl radical, [OH]; 95.8
C-H: [CH2]SCOC(=O)CCO + hydrogen atom, [H]; 95.4
C-C: CSCO[C]=O + [CH2]CO; 95.3
C-H: CSCOC(=O)C[CH]O + hydrogen atom, [H]; 95.0
C-H: CS[CH]OC(=O)CCO + hydrogen atom, [H]; 94.1
C-C: [CH2]C(=O)OCSC + [CH2]O; 84.8
C-O: [CH2]SC + [O]C(=O)CCO; 82.0
C-S: methyl radical, [CH3] + O=C(CCO)OC[S]; 73.1
C-S: C[S] + [CH2]OC(=O)CCO; 71.6